## Reaction thermochemistry, computed (isolated molecules, 298.15 K, machine-learned potential, ±0.02 eV)

| reaction | reaction enthalpy (eV) |
| --- | --- |
| N#CCCC(=N)O + C ⇌ CC(=N)O + CCC#N | 0.023 |
| N#CCCC(=N)O + ClCl ⇌ N#CC(Cl)CC(=N)O + Cl | -1.024 |